**Reaction enthalpies from bond strengths, calculated (isolated molecules, 298.15 K, bond dissociation enthalpies in kcal/mol, from a machine-learned potential, ±0.5 kcal/mol)**

COC(=O)N1CCN(C2CC2)CC1 + hydrogen sulfide, S -> mercaptocyclopropane, SC1CC1 + COC(=O)N1CCNCC1; broken C-N in COC(=O)N1CCN(C2CC2)CC1 92.2, S-H in hydrogen sulfide, S 90.9; formed C-S in mercaptocyclopropane, SC1CC1 83.5, N-H in COC(=O)N1CCNCC1 95.4; ΔH 183.1 - 178.9 = 4.2 kcal/mol

C=NC(=O)C[SiH3] + hydrogen fluoride, F -> FC[SiH3] + C=NC=O; broken C-C in C=NC(=O)C[SiH3] 69.3, F-H in hydrogen fluoride, F 136.3; formed C-F in FC[SiH3] 103.8, C-H in C=NC=O 73.6; ΔH 205.6 - 177.4 = 28.2 kcal/mol